# Enthalpies of isomers, computed (isolated molecules, 298.15 K, ±0.01 eV)

## C8H8F2N2OS

isomer: enthalpy above the lowest of these (eV)
C/C(=C\C(=N/O)C(F)F)c1cnsc1: 0.000
C/C(=C/C(=N\O)C(F)F)c1cnsc1: 0.018
C/C(=C\C(=N\O)C(F)F)c1cnsc1: 0.094
C/C(=C/C(=N/O)C(F)F)c1cnsc1: 0.151

## C10H14OSSi

C=C[C@H]([SiH3])OC/C=C/c1cccs1: 0.000
C=C[C@H]([SiH3])OC/C=C\c1cccs1: 0.118

## C7H6O

C#C/C(C=O)=C\C=C: 0.000
C#C/C(C=O)=C/C=C: 0.153

## C7H13Br

CC(C)C/C=C/CBr: 0.000
CC(C)C/C=C\CBr: 0.045

## C11H14Cl2N4

Clc1nc(Cl)nc(/C=N/C2CCCCCC2)n1: 0.000
Clc1nc(Cl)nc(/C=N\C2CCCCCC2)n1: 0.118

## C11H11ClO2

CC(=O)/C=C\[C@H](O)c1ccc(Cl)cc1: 0.000
CC(=O)/C=C/[C@H](O)c1ccc(Cl)cc1: 0.003

## C14H27BN4O2Si

C[Si](C)(CB(O)O)[C@H]1C[C@@H]2CC[C@@H](NN)C[C@H]2c2nc[nH]c21: 0.000
C[Si](C)(CB(O)O)[C@H]1C[C@H]2CC[C@H](NN)C[C@H]2c2nc[nH]c21: 0.000
C[Si](C)(CB(O)O)[C@H]1C[C@H]2CC[C@@H](NN)C[C@H]2c2nc[nH]c21: 0.018
C[Si](C)(CB(O)O)[C@H]1C[C@@H]2CC[C@H](NN)C[C@H]2c2nc[nH]c21: 0.282

## C11H21NOS2

CO[C@H]1CCN[C@H]2S[C@@H](C)SC[C@]2(C)C1: 0.000
CO[C@H]1CCN[C@H]2S[C@@H](C)SC[C@@]2(C)C1: 0.043
CO[C@H]1CCN[C@H]2S[C@H](C)SC[C@@]2(C)C1: 0.053
CO[C@H]1CCN[C@H]2S[C@H](C)SC[C@]2(C)C1: 0.167